## Effects of one substituent, computed (isolated molecules, 298.15 K, ±0.5 kcal/mol)

### Bond dissociation enthalpy

substituent      molecule                     product                               bond dissociation enthalpy (kcal/mol)
silyl            O=CN(C[SiH3])CCC(=O)O        O=CN([CH][SiH3])CCC(=O)O + [H]        86.0
4-chlorophenyl   O=CN(CCC(=O)O)Cc1ccc(Cl)cc1  O=CN([CH]c1ccc(Cl)cc1)CCC(=O)O + [H]  88.0
carbamoyl        NC(=O)CN(C=O)CCC(=O)O        NC(=O)[CH]N(C=O)CCC(=O)O + [H]        92.6
2-hydroxyethyl   O=CN(CCCO)CCC(=O)O           O=CN([CH]CCO)CCC(=O)O + [H]           93.8
methylsulfinyl   CS(=O)CN(C=O)CCC(=O)O        CS(=O)[CH]N(C=O)CCC(=O)O + [H]        93.8
H                CN(C=O)CCC(=O)O              [CH2]N(C=O)CCC(=O)O + [H]             94.1
trifluoromethyl  O=CN(CCC(=O)O)CC(F)(F)F      O=CN([CH]C(F)(F)F)CCC(=O)O + [H]      95.0

substituent       molecule                    product                            bond dissociation enthalpy (kcal/mol)
vinyl             C=CCC(=O)NCOc1ccccc1        [CH2]C=C + O=[C]NCOc1ccccc1        74.6
cyclopropyl       O=C(CC1CC1)NCOc1ccccc1      O=[C]NCOc1ccccc1 + [CH2]C1CC1      86.8
trifluoromethoxy  O=C(COC(F)(F)F)NCOc1ccccc1  O=[C]NCOc1ccccc1 + [CH2]OC(F)(F)F  88.0
H                 CC(=O)NCOc1ccccc1           [CH3] + O=[C]NCOc1ccccc1           89.3
cyanomethyl       N#CCCC(=O)NCOc1ccccc1       [CH2]CC#N + O=[C]NCOc1ccccc1       89.6
isopropyl         CC(C)CC(=O)NCOc1ccccc1      [CH2]C(C)C + O=[C]NCOc1ccccc1      90.0
allyl             C=CCCC(=O)NCOc1ccccc1       [CH2]CC=C + O=[C]NCOc1ccccc1       90.3

### Proton affinity

substituent      molecule               product                    proton affinity (kcal/mol)
trifluoromethyl  CN(CF)C(=O)CC(F)(F)F   CN(CF)C(=[OH+])CC(F)(F)F   202.2
H                CC(=O)N(C)CF           CC(=[OH+])N(C)CF           208.1
ethynyl          C#CCC(=O)N(C)CF        C#CCC(=[OH+])N(C)CF        210.1
methyl           CCC(=O)N(C)CF          CCC(=[OH+])N(C)CF          210.3
mercapto         CN(CF)C(=O)CS          CN(CF)C(=[OH+])CS          210.7
propynyl         CC#CCC(=O)N(C)CF       CC#CCC(=[OH+])N(C)CF       213.7
acetoxy          CC(=O)OCC(=O)N(C)CF    CC(=O)OCC(=[OH+])N(C)CF    214.0
methoxy          COCC(=O)N(C)CF         COCC(=[OH+])N(C)CF         214.6
cyclopropyl      CN(CF)C(=O)CC1CC1      CN(CF)C(=[OH+])CC1CC1      215.8
benzyl           CN(CF)C(=O)CCc1ccccc1  CN(CF)C(=[OH+])CCc1ccccc1  215.8
methoxycarbonyl  COC(=O)CC(=O)N(C)CF    COC(=O)CC(=[OH+])N(C)CF    218.5
amino            CN(CF)C(=O)CN          CN(CF)C(=[OH+])CN          219.1